Reaction enthalpies from bond strengths, calculated (isolated molecules, 298.15 K, bond dissociation enthalpies in kcal/mol, ±0.6 kcal/mol)

O=[N+]([O-])c1ccc2cc(C3CC3)oc2c1 + Cl (hydrogen chloride) → O=[N+]([O-])c1ccc2cc(C3(Cl)CC3)oc2c1 + [H][H] (hydrogen); broken C-H in O=[N+]([O-])c1ccc2cc(C3CC3)oc2c1 95.4, Cl-H in Cl (hydrogen chloride) 103.0; formed C-Cl in O=[N+]([O-])c1ccc2cc(C3(Cl)CC3)oc2c1 76.6, H-H in [H][H] (hydrogen) 104.1; ΔH 198.4 - 180.7 = 17.7 kcal/mol